Enthalpies of homolysis (computed, gas phase, 298.15 K, ±2 kJ/mol)

CC(=O)OC(C)=CCc1ccccc1:

{"bond": "C-C", "radicals_formed": "[CH3] + CC(=CCc1ccccc1)O[C]=O", "enthalpy_of_homolysis_kj_per_mol": 394}
{"bond": "C-O", "radicals_formed": "C[C]=O + CC([O])=CCc1ccccc1", "enthalpy_of_homolysis_kj_per_mol": 298}
{"bond": "C-O", "radicals_formed": "CC([O])=O + C[C]=CCc1ccccc1", "enthalpy_of_homolysis_kj_per_mol": 416}
{"bond": "C-C", "radicals_formed": "CC(=O)O[C]=CCc1ccccc1 + [CH3]", "enthalpy_of_homolysis_kj_per_mol": 435}
{"bond": "C-C", "radicals_formed": "[CH]=C(C)OC(C)=O + [CH2]c1ccccc1", "enthalpy_of_homolysis_kj_per_mol": 389}
{"bond": "C-C", "radicals_formed": "[CH2]C=C(C)OC(C)=O + [c]1ccccc1", "enthalpy_of_homolysis_kj_per_mol": 372}
{"bond": "C-H", "radicals_formed": "[CH2]C(=O)OC(C)=CCc1ccccc1 + [H]", "enthalpy_of_homolysis_kj_per_mol": 412}
{"bond": "C-H", "radicals_formed": "[CH2]C(=CCc1ccccc1)OC(C)=O + [H]", "enthalpy_of_homolysis_kj_per_mol": 374}
{"bond": "C-H", "radicals_formed": "CC(=O)OC(C)=[C]Cc1ccccc1 + [H]", "enthalpy_of_homolysis_kj_per_mol": 463}
{"bond": "C-H", "radicals_formed": "CC(=O)OC(C)=C[CH]c1ccccc1 + [H]", "enthalpy_of_homolysis_kj_per_mol": 347}
{"bond": "C-H", "radicals_formed": "CC(=O)OC(C)=CCc1[c]cccc1 + [H]", "enthalpy_of_homolysis_kj_per_mol": 470}
{"bond": "C-H", "radicals_formed": "CC(=O)OC(C)=CCc1c[c]ccc1 + [H]", "enthalpy_of_homolysis_kj_per_mol": 470}
{"bond": "C-H", "radicals_formed": "CC(=O)OC(C)=CCc1cc[c]cc1 + [H]", "enthalpy_of_homolysis_kj_per_mol": 472}

CC(=O)OC=C(C)c1ccc(Cl)cc1:

{"bond": "C-C", "radicals_formed": "[CH3] + CC(=CO[C]=O)c1ccc(Cl)cc1", "enthalpy_of_homolysis_kj_per_mol": 397}
{"bond": "C-O", "radicals_formed": "C[C]=O + CC(=C[O])c1ccc(Cl)cc1", "enthalpy_of_homolysis_kj_per_mol": 281}
{"bond": "C-O", "radicals_formed": "CC([O])=O + [CH]=C(C)c1ccc(Cl)cc1", "enthalpy_of_homolysis_kj_per_mol": 420}
{"bond": "C-C", "radicals_formed": "CC(=O)OC=[C]c1ccc(Cl)cc1 + [CH3]", "enthalpy_of_homolysis_kj_per_mol": 405}
{"bond": "C-C", "radicals_formed": "C[C]=COC(C)=O + Clc1cc[c]cc1", "enthalpy_of_homolysis_kj_per_mol": 487}
{"bond": "C-Cl", "radicals_formed": "CC(=O)OC=C(C)c1cc[c]cc1 + [Cl]", "enthalpy_of_homolysis_kj_per_mol": 407}
{"bond": "C-H", "radicals_formed": "[CH2]C(=O)OC=C(C)c1ccc(Cl)cc1 + [H]", "enthalpy_of_homolysis_kj_per_mol": 411}
{"bond": "C-H", "radicals_formed": "CC(=O)O[C]=C(C)c1ccc(Cl)cc1 + [H]", "enthalpy_of_homolysis_kj_per_mol": 472}
{"bond": "C-H", "radicals_formed": "[CH2]C(=COC(C)=O)c1ccc(Cl)cc1 + [H]", "enthalpy_of_homolysis_kj_per_mol": 365}
{"bond": "C-H", "radicals_formed": "CC(=O)OC=C(C)c1[c]cc(Cl)cc1 + [H]", "enthalpy_of_homolysis_kj_per_mol": 470}
{"bond": "C-H", "radicals_formed": "CC(=O)OC=C(C)c1c[c]c(Cl)cc1 + [H]", "enthalpy_of_homolysis_kj_per_mol": 478}

CC(=O)OC=C(C)c1cccs1:

{"bond": "C-C", "radicals_formed": "[CH3] + CC(=CO[C]=O)c1cccs1", "enthalpy_of_homolysis_kj_per_mol": 404}
{"bond": "C-O", "radicals_formed": "C[C]=O + CC(=C[O])c1cccs1", "enthalpy_of_homolysis_kj_per_mol": 270}
{"bond": "C-O", "radicals_formed": "CC([O])=O + [CH]=C(C)c1cccs1", "enthalpy_of_homolysis_kj_per_mol": 427}
{"bond": "C-C", "radicals_formed": "CC(=O)OC=[C]c1cccs1 + [CH3]", "enthalpy_of_homolysis_kj_per_mol": 401}
{"bond": "C-C", "radicals_formed": "C[C]=COC(C)=O + [c]1cccs1", "enthalpy_of_homolysis_kj_per_mol": 514}
{"bond": "C-H", "radicals_formed": "[CH2]C(=O)OC=C(C)c1cccs1 + [H]", "enthalpy_of_homolysis_kj_per_mol": 414}
{"bond": "C-H", "radicals_formed": "CC(=O)O[C]=C(C)c1cccs1 + [H]", "enthalpy_of_homolysis_kj_per_mol": 483}
{"bond": "C-H", "radicals_formed": "[CH2]C(=COC(C)=O)c1cccs1 + [H]", "enthalpy_of_homolysis_kj_per_mol": 373}
{"bond": "C-H", "radicals_formed": "CC(=O)OC=C(C)c1[c]ccs1 + [H]", "enthalpy_of_homolysis_kj_per_mol": 486}
{"bond": "C-H", "radicals_formed": "CC(=O)OC=C(C)c1c[c]cs1 + [H]", "enthalpy_of_homolysis_kj_per_mol": 487}
{"bond": "C-H", "radicals_formed": "CC(=O)OC=C(C)c1cc[c]s1 + [H]", "enthalpy_of_homolysis_kj_per_mol": 496}

CC(Br)=CC#N:

{"bond": "C-C", "radicals_formed": "[CH3] + N#CC=[C]Br", "enthalpy_of_homolysis_kj_per_mol": 435}
{"bond": "C-Br", "radicals_formed": "C[C]=CC#N + [Br]", "enthalpy_of_homolysis_kj_per_mol": 331}
{"bond": "C-C", "radicals_formed": "[CH]=C(C)Br + [C]#N", "enthalpy_of_homolysis_kj_per_mol": 547}
{"bond": "C-H", "radicals_formed": "[CH2]C(Br)=CC#N + [H]", "enthalpy_of_homolysis_kj_per_mol": 367}
{"bond": "C-H", "radicals_formed": "CC(Br)=[C]C#N + [H]", "enthalpy_of_homolysis_kj_per_mol": 447}

CC(Br)=CCN:

{"bond": "C-C", "radicals_formed": "[CH3] + NCC=[C]Br", "enthalpy_of_homolysis_kj_per_mol": 421}
{"bond": "C-Br", "radicals_formed": "C[C]=CCN + [Br]", "enthalpy_of_homolysis_kj_per_mol": 333}
{"bond": "C-C", "radicals_formed": "[CH]=C(C)Br + [CH2]N", "enthalpy_of_homolysis_kj_per_mol": 387}
{"bond": "C-N", "radicals_formed": "[CH2]C=C(C)Br + [NH2]", "enthalpy_of_homolysis_kj_per_mol": 291}
{"bond": "C-H", "radicals_formed": "[CH2]C(Br)=CCN + [H]", "enthalpy_of_homolysis_kj_per_mol": 371}
{"bond": "C-H", "radicals_formed": "CC(Br)=[C]CN + [H]", "enthalpy_of_homolysis_kj_per_mol": 445}
{"bond": "C-H", "radicals_formed": "CC(Br)=C[CH]N + [H]", "enthalpy_of_homolysis_kj_per_mol": 324}
{"bond": "N-H", "radicals_formed": "CC(Br)=CC[NH] + [H]", "enthalpy_of_homolysis_kj_per_mol": 417}

CC(Br)=Cc1ccc(N)cc1:

{"bond": "C-C", "radicals_formed": "[CH3] + Nc1ccc(C=[C]Br)cc1", "enthalpy_of_homolysis_kj_per_mol": 416}
{"bond": "C-Br", "radicals_formed": "C[C]=Cc1ccc(N)cc1 + [Br]", "enthalpy_of_homolysis_kj_per_mol": 325}
{"bond": "C-C", "radicals_formed": "[CH]=C(C)Br + Nc1cc[c]cc1", "enthalpy_of_homolysis_kj_per_mol": 480}
{"bond": "C-N", "radicals_formed": "CC(Br)=Cc1cc[c]cc1 + [NH2]", "enthalpy_of_homolysis_kj_per_mol": 438}
{"bond": "C-H", "radicals_formed": "[CH2]C(Br)=Cc1ccc(N)cc1 + [H]", "enthalpy_of_homolysis_kj_per_mol": 357}
{"bond": "C-H", "radicals_formed": "CC(Br)=[C]c1ccc(N)cc1 + [H]", "enthalpy_of_homolysis_kj_per_mol": 415}
{"bond": "C-H", "radicals_formed": "CC(Br)=Cc1[c]cc(N)cc1 + [H]", "enthalpy_of_homolysis_kj_per_mol": 471}
{"bond": "C-H", "radicals_formed": "CC(Br)=Cc1c[c]c(N)cc1 + [H]", "enthalpy_of_homolysis_kj_per_mol": 474}
{"bond": "N-H", "radicals_formed": "CC(Br)=Cc1ccc([NH])cc1 + [H]", "enthalpy_of_homolysis_kj_per_mol": 375}

CC(C#N)=CC(F)(F)F:

{"bond": "C-C", "radicals_formed": "[CH3] + N#C[C]=CC(F)(F)F", "enthalpy_of_homolysis_kj_per_mol": 413}
{"bond": "C-C", "radicals_formed": "C[C]=CC(F)(F)F + [C]#N", "enthalpy_of_homolysis_kj_per_mol": 527}
{"bond": "C-C", "radicals_formed": "[CH]=C(C)C#N + F[C](F)F", "enthalpy_of_homolysis_kj_per_mol": 449}
{"bond": "C-F", "radicals_formed": "CC(C#N)=C[C](F)F + [F]", "enthalpy_of_homolysis_kj_per_mol": 460}
{"bond": "C-H", "radicals_formed": "[CH2]C(C#N)=CC(F)(F)F + [H]", "enthalpy_of_homolysis_kj_per_mol": 373}
{"bond": "C-H", "radicals_formed": "CC(=[C]C(F)(F)F)C#N + [H]", "enthalpy_of_homolysis_kj_per_mol": 482}

CC(C)=CCO:

{"bond": "C-C", "radicals_formed": "[CH3] + C[C]=CCO", "enthalpy_of_homolysis_kj_per_mol": 410}
{"bond": "C-C", "radicals_formed": "[CH]=C(C)C + [CH2]O", "enthalpy_of_homolysis_kj_per_mol": 406}
{"bond": "C-O", "radicals_formed": "[CH2]C=C(C)C + [OH]", "enthalpy_of_homolysis_kj_per_mol": 327}
{"bond": "C-H", "radicals_formed": "[CH2]C(C)=CCO + [H]", "enthalpy_of_homolysis_kj_per_mol": 371}
{"bond": "C-H", "radicals_formed": "CC(C)=[C]CO + [H]", "enthalpy_of_homolysis_kj_per_mol": 458}
{"bond": "C-H", "radicals_formed": "CC(C)=C[CH]O + [H]", "enthalpy_of_homolysis_kj_per_mol": 340}
{"bond": "O-H", "radicals_formed": "CC(C)=CC[O] + [H]", "enthalpy_of_homolysis_kj_per_mol": 442}